Conformers (computed, isolated molecules, atoms numbered as in the SMILES, hydrogens last, ±0.4 kJ/mol)

CC#C/N=C\C=C\c1ccc(F)cc1:

conformer: shape | ΔE (kJ/mol)
1: N4-C5-C6-C7 180°; C6-C7-C8-C9 1° | 0.0
2: N4-C5-C6-C7 -180°; C6-C7-C8-C9 176° | 0.0
3: N4-C5-C6-C7 1°; C6-C7-C8-C9 3° | 13.8
4: N4-C5-C6-C7 3°; C6-C7-C8-C9 2° | 14.0

CC#C/N=C/C=C/c1ccc([N+](=O)[O-])cc1:

1: N4-C5-C6-C7 180°; C6-C7-C8-C9 -179°; C10-C11-N12-O13 178° | 0.0
2: N4-C5-C6-C7 -1°; C6-C7-C8-C9 4°; C10-C11-N12-O13 0° | 10.1

CC#C/N=C/C=C\c1ccc([N+](=O)[O-])cc1:

1: N4-C5-C6-C7 176°; C6-C7-C8-C9 141°; C10-C11-N12-O13 179° | 0.0
2: N4-C5-C6-C7 175°; C6-C7-C8-C9 140°; C10-C11-N12-O13 0° | 0.0
3: N4-C5-C6-C7 -10°; C6-C7-C8-C9 144°; C10-C11-N12-O13 -1° | 17.4
4: N4-C5-C6-C7 13°; C6-C7-C8-C9 41°; C10-C11-N12-O13 -179° | 17.4

CC#C/N=C\C=C/c1ccc([N+](=O)[O-])cc1:

1: N4-C5-C6-C7 173°; C6-C7-C8-C9 141°; C10-C11-N12-O13 0° | 0.0
2: N4-C5-C6-C7 171°; C6-C7-C8-C9 143°; C10-C11-N12-O13 -179° | 0.0
3: N4-C5-C6-C7 174°; C6-C7-C8-C9 142°; C10-C11-N12-O13 179° | 0.1